**Calculated conformers (gas phase, atoms numbered as in the SMILES, hydrogens last, ±0.1 kcal/mol)**

**O=C(Nc1ccccn1)Nc1ncsn1**

| conformer | shape | energy above the lowest (kcal/mol) |
| --- | --- | --- |
| 1 | O1-C2-N3-C4 0°; C2-N3-C4-C5 1°; O1-C2-N10-C11 180°; C2-N10-C11-N12 -180°; hydrogen bond N3-H···N15 1.95 Å | 0.00 |
| 2 | O1-C2-N3-C4 1°; C2-N3-C4-C5 0°; O1-C2-N10-C11 -179°; C2-N10-C11-N12 -1°; hydrogen bond N3-H···N12 1.95 Å | 0.88 |
| 3 | O1-C2-N3-C4 180°; C2-N3-C4-C5 -180°; O1-C2-N10-C11 0°; C2-N10-C11-N12 180°; hydrogen bond N10-H···N9 1.87 Å | 4.49 |
| 4 | O1-C2-N3-C4 180°; C2-N3-C4-C5 -180°; O1-C2-N10-C11 0°; C2-N10-C11-N12 0°; hydrogen bond N10-H···N9 1.86 Å | 5.61 |
| 5 | O1-C2-N3-C4 0°; C2-N3-C4-C5 -180°; O1-C2-N10-C11 180°; C2-N10-C11-N12 -180°; hydrogen bond N3-H···N15 1.91 Å | 7.39 |

**O=C(Nc1ccccn1)Nc1nnccc1C(=O)CC[C@H]1CS1**

| conformer | shape | energy above the lowest (kcal/mol) |
| --- | --- | --- |
| 1 | O1-C2-N3-C4 0°; C2-N3-C4-C5 -1°; O1-C2-N10-C11 179°; C2-N10-C11-N12 3°; C15-C16-C17-O18 171°; hydrogen bond N3-H···N12 1.90 Å; hydrogen bond N10-H···O18 1.87 Å | 0.00 |
| 2 | O1-C2-N3-C4 0°; C2-N3-C4-C5 2°; O1-C2-N10-C11 -179°; C2-N10-C11-N12 0°; C15-C16-C17-O18 180°; hydrogen bond N3-H···N12 1.90 Å; hydrogen bond N10-H···O18 1.87 Å | 0.26 |
| 3 | O1-C2-N3-C4 1°; C2-N3-C4-C5 1°; O1-C2-N10-C11 -173°; C2-N10-C11-N12 -17°; C15-C16-C17-O18 -40°; hydrogen bond N3-H···N12 1.92 Å | 0.55 |
| 4 | O1-C2-N3-C4 6°; C2-N3-C4-C5 -14°; O1-C2-N10-C11 0°; C2-N10-C11-N12 140°; C15-C16-C17-O18 127° | 3.13 |
| 5 | O1-C2-N3-C4 -1°; C2-N3-C4-C5 -7°; O1-C2-N10-C11 13°; C2-N10-C11-N12 131°; C15-C16-C17-O18 -32° | 4.78 |

**O=C(Nc1ccccn1)OC(=O)n1cnnn1**

| conformer | shape | energy above the lowest (kcal/mol) |
| --- | --- | --- |
| 1 | O1-C2-N3-C4 -2°; C2-N3-C4-C5 3°; O1-C2-O10-C11 -39°; C2-O10-C11-O12 -22°; O10-C11-N13-C14 177° | 0.00 |
| 2 | O1-C2-N3-C4 1°; C2-N3-C4-C5 -4°; O1-C2-O10-C11 18°; C2-O10-C11-O12 -124°; O10-C11-N13-C14 -175° | 0.06 |
| 3 | O1-C2-N3-C4 0°; C2-N3-C4-C5 -1°; O1-C2-O10-C11 -180°; C2-O10-C11-O12 0°; O10-C11-N13-C14 0°; hydrogen bond N3-H···O12 1.89 Å | 0.97 |
| 4 | O1-C2-N3-C4 0°; C2-N3-C4-C5 0°; O1-C2-O10-C11 -1°; C2-O10-C11-O12 -1°; O10-C11-N13-C14 180° | 0.99 |

**O=C(Nc1ccccn1)c1ccc(Oc2ccno2)cc1**

| conformer | shape | energy above the lowest (kcal/mol) |
| --- | --- | --- |
| 1 | O1-C2-N3-C4 -1°; C2-N3-C4-C5 -7°; O1-C2-C10-C11 156°; C12-C13-O14-C15 -117°; C13-O14-C15-C16 8° | 0.00 |
| 2 | O1-C2-N3-C4 1°; C2-N3-C4-C5 6°; O1-C2-C10-C11 -155°; C12-C13-O14-C15 -165°; C13-O14-C15-C16 -122° | 0.07 |
| 3 | O1-C2-N3-C4 2°; C2-N3-C4-C5 8°; O1-C2-C10-C11 -154°; C12-C13-O14-C15 -116°; C13-O14-C15-C16 7° | 0.11 |
| 4 | O1-C2-N3-C4 -2°; C2-N3-C4-C5 -3°; O1-C2-C10-C11 161°; C12-C13-O14-C15 -162°; C13-O14-C15-C16 -125° | 0.14 |
| 5 | O1-C2-N3-C4 1°; C2-N3-C4-C5 9°; O1-C2-C10-C11 -154°; C12-C13-O14-C15 -95°; C13-O14-C15-C16 0° | 0.20 |

**O=C(Nc1ccccn1)c1ccc2cc3c(cc2c1)CCOCC3**

| conformer | shape | energy above the lowest (kcal/mol) |
| --- | --- | --- |
| 1 | O1-C2-N3-C4 -1°; C2-N3-C4-C5 -5°; O1-C2-C10-C11 -24° | 0.00 |
| 2 | O1-C2-N3-C4 1°; C2-N3-C4-C5 5°; O1-C2-C10-C11 -157° | 0.19 |
| 3 | O1-C2-N3-C4 -2°; C2-N3-C4-C5 -4°; O1-C2-C10-C11 -24° | 4.34 |
| 4 | O1-C2-N3-C4 2°; C2-N3-C4-C5 4°; O1-C2-C10-C11 -160° | 4.56 |

**O=C(Nc1ccccn1)c1cccc2ncccc12**

| conformer | shape | energy above the lowest (kcal/mol) |
| --- | --- | --- |
| 1 | O1-C2-N3-C4 2°; C2-N3-C4-C5 3°; O1-C2-C10-C11 -137° | 0.00 |
| 2 | O1-C2-N3-C4 2°; C2-N3-C4-C5 2°; O1-C2-C10-C11 44° | 1.37 |
| 3 | O1-C2-N3-C4 -166°; C2-N3-C4-C5 25°; O1-C2-C10-C11 -125° | 4.53 |
| 4 | O1-C2-N3-C4 -173°; C2-N3-C4-C5 29°; O1-C2-C10-C11 56° | 4.53 |